Reaction energies, computed (gas phase, 298.15 K, ±0.6 kcal/mol):

| reaction | reaction enthalpy (kcal/mol) | ΔG (kcal/mol) |
| --- | --- | --- |
| CC=NCO + nitromethane, C[N+](=O)[O-] → O=[N+]([O-])CC=NCO + methane, C | -1.5 | 1.3 |
| C=CC(=O)B(O)O + ethanol, CCO → O=C(C=CCO)B(O)O + methane, C | -5.1 | -3.1 |
| C=CCC(O)CC(C)=O → C=CCC=CC(C)=O + water, O | 11.9 | 0.4 |